Calculated enthalpies of isomers (gas phase, 298.15 K)

**C6H10N2O4 (±0.5 kcal/mol)**

isomer,relative enthalpy (kcal/mol)
CC(=O)NCC(=O)[C@H](O)C(N)=O,0.0
CC(=O)CC(=O)N(C)C[N+](=O)[O-],81.3
CC(=O)O[C@H]1CCN([N+](=O)[O-])C1,90.1
CC(=O)O/C=C\N(C)C[N+](=O)[O-],99.8
O=[N+]([O-])[C@@H]1CC[C@@H]([N+](=O)[O-])CC1,134.7

**C15H18FNO (±0.3 kcal/mol)**

isomer,relative enthalpy (kcal/mol)
O=C(N[C@@H]1C[C@@H]2CCC[C@@H]2C1)c1cccc(F)c1,0.0
O=C(N[C@H]1C[C@@H]2CCC[C@@H]2C1)c1cccc(F)c1,0.0
O=C(NC1C[C@H]2CCC[C@@H]2C1)c1cccc(F)c1,8.6

**C10H9ClO2 (±0.2 kcal/mol)**

isomer,relative enthalpy (kcal/mol)
O=C/C=C(\O)Cc1ccc(Cl)cc1,0.0
O=C/C=C(/O)Cc1ccc(Cl)cc1,9.0

**C6H9NO2S3 (±0.2 kcal/mol)**

isomer,relative enthalpy (kcal/mol)
CS(=O)(=O)[C@H]1SCC[C@@H]1SC#N,0.0
CS(=O)(=O)[C@H]1SCC[C@H]1SC#N,2.4

**C10H8ClNO2 (±0.2 kcal/mol)**

isomer,relative enthalpy (kcal/mol)
O=C1NC(=O)[C@H](c2ccccc2)[C@H]1Cl,0.0
O=C1NC(=O)[C@H](c2ccccc2)[C@@H]1Cl,1.3

**C6H8BNO4S (±0.6 kcal/mol)**

isomer,relative enthalpy (kcal/mol)
O=C(O)[C@H](Nc1cccs1)B(O)O,0.0
NS(=O)(=O)c1ccccc1B(O)O,0.9
NS(=O)(=O)c1cccc(B(O)O)c1,5.0
CS(=O)(=O)c1ncccc1B(O)O,9.8
CS(=O)(=O)c1cnccc1B(O)O,11.2
CS(=O)(=O)c1ccnc(B(O)O)c1,11.3

**C9H12N2O2S2 (±0.7 kcal/mol)**

isomer,relative enthalpy (kcal/mol)
NS(=O)(=O)c1ccc2c(c1)SCCCN2,0.0
C=Cc1ccc(S)c(S(N)(=O)=O)c1NC,17.3
O=C(CO[C@H]1CCCSC1)c1cnns1,29.8

**C7H11NO4 (±0.2 kcal/mol)**

isomer,relative enthalpy (kcal/mol)
CC(=O)O/C=N\C(=O)CCCO,0.0
CC(=O)O/C=N/C(=O)CCCO,0.3